Bond dissociation enthalpy by substituent (computed, gas phase, 298.15 K, ±2 kJ/mol)

substituent: molecule | product | bond dissociation enthalpy (kJ/mol)
dihydroxyboryl: CC(CCCl)OC(=O)CB(O)O | C[C](CCCl)OC(=O)CB(O)O + [H] | 417
formyl: CC(CCCl)OC(=O)CC=O | C[C](CCCl)OC(=O)CC=O + [H] | 417
H: CC(=O)OC(C)CCCl | C[C](CCCl)OC(C)=O + [H] | 418
nitro: CC(CCCl)OC(=O)C[N+](=O)[O-] | C[C](CCCl)OC(=O)C[N+](=O)[O-] + [H] | 419
methoxymethyl: COCCC(=O)OC(C)CCCl | COCCC(=O)O[C](C)CCCl + [H] | 420
trifluoromethyl: CC(CCCl)OC(=O)CC(F)(F)F | C[C](CCCl)OC(=O)CC(F)(F)F + [H] | 421

isopropyl: CC(C)c1cc2ccc(N)cc2o1 | CC(C)c1cc2[c]cc(N)cc2o1 + [H] | 473
tert-butyl: CC(C)(C)c1cc2ccc(N)cc2o1 | CC(C)(C)c1cc2[c]cc(N)cc2o1 + [H] | 473
cyclopropyl: Nc1ccc2cc(C3CC3)oc2c1 | Nc1c[c]c2cc(C3CC3)oc2c1 + [H] | 473
methyl: Cc1cc2ccc(N)cc2o1 | Cc1cc2[c]cc(N)cc2o1 + [H] | 473
aminomethyl: NCc1cc2ccc(N)cc2o1 | NCc1cc2[c]cc(N)cc2o1 + [H] | 474
benzyl: Nc1ccc2cc(Cc3ccccc3)oc2c1 | Nc1c[c]c2cc(Cc3ccccc3)oc2c1 + [H] | 474
hydroxymethyl: Nc1ccc2cc(CO)oc2c1 | Nc1c[c]c2cc(CO)oc2c1 + [H] | 474
acetoxy: CC(=O)Oc1cc2ccc(N)cc2o1 | CC(=O)Oc1cc2[c]cc(N)cc2o1 + [H] | 475
carbamoyl: NC(=O)c1cc2ccc(N)cc2o1 | NC(=O)c1cc2[c]cc(N)cc2o1 + [H] | 475
trifluoromethyl: Nc1ccc2cc(C(F)(F)F)oc2c1 | Nc1c[c]c2cc(C(F)(F)F)oc2c1 + [H] | 476
formyl: Nc1ccc2cc(C=O)oc2c1 | Nc1c[c]c2cc(C=O)oc2c1 + [H] | 476
methylsulfonyl: CS(=O)(=O)c1cc2ccc(N)cc2o1 | CS(=O)(=O)c1cc2[c]cc(N)cc2o1 + [H] | 476

H: CCC(Cl)C1CC1 | [CH2]C + Cl[CH]C1CC1 | 360
methyl: CCCC(Cl)C1CC1 | [CH2]CC + Cl[CH]C1CC1 | 361
chloro: ClCCC(Cl)C1CC1 | [CH2]CCl + Cl[CH]C1CC1 | 363
nitro: O=[N+]([O-])CCC(Cl)C1CC1 | [CH2]C[N+](=O)[O-] + Cl[CH]C1CC1 | 369
4-chlorophenyl: Clc1ccc(CCC(Cl)C2CC2)cc1 | [CH2]Cc1ccc(Cl)cc1 + Cl[CH]C1CC1 | 369
2-furyl: ClC(CCc1ccco1)C1CC1 | Cl[CH]C1CC1 + [CH2]Cc1ccco1 | 371